**Calculated proton affinities (gas phase, 298.15 K, ±2 kJ/mol)**

COc1ccc(-c2ccc(CC(C)=O)s2)cc1:

ion formed	atom	proton affinity (kJ/mol)
COc1ccc(-c2ccc(CC(C)=[OH+])s2)cc1	O	865
C[OH+]c1ccc(-c2ccc(CC(C)=O)s2)cc1	O	797

COc1ccc(-c2cccs2)s1:

ion formed	atom	proton affinity (kJ/mol)
C[OH+]c1ccc(-c2cccs2)s1	O	765